Conformers (calculated, isolated molecules, atoms numbered as in the SMILES, hydrogens last, machine-learned potential, ±0.4 kJ/mol)

C=C[C@H](Cc1nccnn1)C[C@H]1CCCOC1

| conformer | shape | energy above the lowest (kJ/mol) |
| --- | --- | --- |
| 1 | C1-C2-C3-C4 -114°; C2-C3-C4-C5 61°; C3-C4-C5-N6 -109°; C2-C3-C11-C12 -57°; C3-C11-C12-C13 179°; C11 on C12 equatorial | 0.00 |
| 2 | C1-C2-C3-C4 -113°; C2-C3-C4-C5 60°; C3-C4-C5-N6 -110°; C2-C3-C11-C12 -58°; C3-C11-C12-C13 176°; C11 on C12 axial | 4.20 |
| 3 | C1-C2-C3-C4 -115°; C2-C3-C4-C5 59°; C3-C4-C5-N6 -108°; C2-C3-C11-C12 -180°; C3-C11-C12-C13 51°; C11 on C12 axial | 4.51 |
| 4 | C1-C2-C3-C4 12°; C2-C3-C4-C5 170°; C3-C4-C5-N6 -65°; C2-C3-C11-C12 -57°; C3-C11-C12-C13 177°; C11 on C12 equatorial | 5.02 |
| 5 | C1-C2-C3-C4 -112°; C2-C3-C4-C5 172°; C3-C4-C5-N6 -67°; C2-C3-C11-C12 -65°; C3-C11-C12-C13 87°; C11 on C12 equatorial | 6.75 |

C=C[C@](Cl)(C=O)Sc1nncs1

| conformer | shape | energy above the lowest (kJ/mol) |
| --- | --- | --- |
| 1 | C1-C2-C3-Cl4 -10°; C2-C3-C5-O6 -56°; C2-C3-S7-C8 168°; C3-S7-C8-N9 -8° | 0.00 |
| 2 | C1-C2-C3-Cl4 146°; C2-C3-C5-O6 -69°; C2-C3-S7-C8 178°; C3-S7-C8-N9 -12° | 4.89 |
| 3 | C1-C2-C3-Cl4 141°; C2-C3-C5-O6 25°; C2-C3-S7-C8 65°; C3-S7-C8-N9 38° | 6.38 |
| 4 | C1-C2-C3-Cl4 -10°; C2-C3-C5-O6 23°; C2-C3-S7-C8 66°; C3-S7-C8-N9 14° | 6.83 |
| 5 | C1-C2-C3-Cl4 -1°; C2-C3-C5-O6 -24°; C2-C3-S7-C8 60°; C3-S7-C8-N9 -76° | 7.03 |

C=C[C@](Cl)(SC(F)(F)COC(=O)c1cc(F)c(F)o1)P(C)C

| conformer | shape | energy above the lowest (kJ/mol) |
| --- | --- | --- |
| 1 | C1-C2-C3-Cl4 -11°; C2-C3-S5-C6 45°; C3-S5-C6-F7 40°; S5-C6-C9-O10 -64°; C6-C9-O10-C11 104° | 0.00 |
| 2 | C1-C2-C3-Cl4 143°; C2-C3-S5-C6 60°; C3-S5-C6-F7 -109°; S5-C6-C9-O10 -63°; C6-C9-O10-C11 105° | 2.12 |
| 3 | C1-C2-C3-Cl4 -6°; C2-C3-S5-C6 80°; C3-S5-C6-F7 -172°; S5-C6-C9-O10 -178°; C6-C9-O10-C11 -105° | 2.27 |
| 4 | C1-C2-C3-Cl4 2°; C2-C3-S5-C6 52°; C3-S5-C6-F7 38°; S5-C6-C9-O10 -177°; C6-C9-O10-C11 -173° | 3.30 |
| 5 | C1-C2-C3-Cl4 145°; C2-C3-S5-C6 73°; C3-S5-C6-F7 -32°; S5-C6-C9-O10 63°; C6-C9-O10-C11 -106° | 4.33 |

C=C[C@H](Cl)S(=O)(=O)c1onnc1C(=O)c1nnsn1

| conformer | shape | energy above the lowest (kJ/mol) |
| --- | --- | --- |
| 1 | C1-C2-C3-Cl4 -129°; C2-C3-S5-O6 -69°; C3-S5-C8-O9 -86°; N11-C12-C13-O14 -31°; C12-C13-C15-N16 -27° | 0.00 |
| 2 | C1-C2-C3-Cl4 -131°; C2-C3-S5-O6 -75°; C3-S5-C8-O9 -113°; N11-C12-C13-O14 150°; C12-C13-C15-N16 155° | 1.95 |
| 3 | C1-C2-C3-Cl4 -130°; C2-C3-S5-O6 -76°; C3-S5-C8-O9 -113°; N11-C12-C13-O14 149°; C12-C13-C15-N16 -29° | 2.90 |
| 4 | C1-C2-C3-Cl4 -128°; C2-C3-S5-O6 -170°; C3-S5-C8-O9 110°; N11-C12-C13-O14 -146°; C12-C13-C15-N16 -156° | 5.36 |
| 5 | C1-C2-C3-Cl4 -132°; C2-C3-S5-O6 62°; C3-S5-C8-O9 48°; N11-C12-C13-O14 -35°; C12-C13-C15-N16 155° | 5.44 |

C=CC(F)(F)C(=O)c1ncoc1C

| conformer | shape | energy above the lowest (kJ/mol) |
| --- | --- | --- |
| 1 | C1-C2-C3-F4 -15°; C2-C3-C6-O7 -114°; C3-C6-C8-N9 -9° | 0.00 |
| 2 | C1-C2-C3-F4 137°; C2-C3-C6-O7 -99°; C3-C6-C8-N9 -8° | 3.45 |
| 3 | C1-C2-C3-F4 118°; C2-C3-C6-O7 -2°; C3-C6-C8-N9 2° | 7.85 |
| 4 | C1-C2-C3-F4 0°; C2-C3-C6-O7 -7°; C3-C6-C8-N9 -176° | 13.51 |
| 5 | C1-C2-C3-F4 -110°; C2-C3-C6-O7 -93°; C3-C6-C8-N9 169° | 19.62 |

C=CC(F)(F)[C@](F)(C=C)OCOc1nnnn1C(=O)O[C@@H](F)NO

| conformer | shape | energy above the lowest (kJ/mol) |
| --- | --- | --- |
| 1 | C1-C2-C3-F4 124°; C2-C3-C6-F7 -173°; C3-C6-C8-C9 -118°; C3-C6-O10-C11 -66°; C6-O10-C11-O12 97° | 0.00 |
| 2 | C1-C2-C3-F4 129°; C2-C3-C6-F7 -53°; C3-C6-C8-C9 -90°; C3-C6-O10-C11 -147°; C6-O10-C11-O12 -63° | 2.67 |
| 3 | C1-C2-C3-F4 5°; C2-C3-C6-F7 -173°; C3-C6-C8-C9 -117°; C3-C6-O10-C11 -73°; C6-O10-C11-O12 98° | 3.51 |
| 4 | C1-C2-C3-F4 131°; C2-C3-C6-F7 -169°; C3-C6-C8-C9 -101°; C3-C6-O10-C11 -163°; C6-O10-C11-O12 93° | 9.74 |
| 5 | C1-C2-C3-F4 12°; C2-C3-C6-F7 61°; C3-C6-C8-C9 113°; C3-C6-O10-C11 -70°; C6-O10-C11-O12 -149° | 12.05 |